## Reaction enthalpies from bond strengths, calculated (gas phase, 298.15 K, bond dissociation enthalpies in kJ/mol, from a machine-learned potential, ±3 kJ/mol)

NCCOC(=S)COC(F)(F)F + chloromethane (CCl) -> CCOC(=S)COC(F)(F)F + NCCl: ΔH -26 kJ/mol
  broken: C-C in NCCOC(=S)COC(F)(F)F 349, C-Cl in chloromethane (CCl) 350
  formed: C-C in CCOC(=S)COC(F)(F)F 382, C-Cl in NCCl 343

NCCOC(=S)COc1ccccc1 + chlorine (ClCl) -> NCCOC(=S)COc1cccc(Cl)c1 + hydrogen chloride (Cl): ΔH -133 kJ/mol
  broken: C-H in NCCOC(=S)COc1ccccc1 465, Cl-Cl in chlorine (ClCl) 242
  formed: C-Cl in NCCOC(=S)COc1cccc(Cl)c1 409, H-Cl in hydrogen chloride (Cl) 431

NCCOC(=S)Cc1ccc(C(F)(F)F)cc1 + methane (C) -> Cc1ccc(C(F)(F)F)cc1 + CC(=S)OCCN: ΔH 9 kJ/mol
  broken: C-C in NCCOC(=S)Cc1ccc(C(F)(F)F)cc1 389, C-H in methane (C) 438
  formed: C-C in Cc1ccc(C(F)(F)F)cc1 435, C-H in CC(=S)OCCN 383

O=C(O)COC(=S)CS + hydrogen ([H][H]) -> O=C(O)CO + S=CCS: ΔH -8 kJ/mol
  broken: O-C in O=C(O)COC(=S)CS 404, H-H in hydrogen ([H][H]) 435
  formed: O-H in O=C(O)CO 456, C-H in S=CCS 391